Computed reaction energies (gas phase, 298.15 K, ±0.9 kcal/mol)

| reaction | type | reaction enthalpy (kcal/mol) | ΔG (kcal/mol) |
| --- | --- | --- | --- |
| c1cc2nc(C3CC3)[nH]c2cc1C1CC1 + chlorine (ClCl) ⇌ ClC1(c2nc3ccc(C4CC4)cc3[nH]2)CC1 + hydrogen chloride (Cl) | chlorination of a saturated carbon | -29.0 | -28.0 |
| c1cc2nc(C3CC3)[nH]c2cc1C1CC1 + chlorine (ClCl) ⇌ Clc1cc2nc(C3CC3)[nH]c2cc1C1CC1 + hydrogen chloride (Cl) | chlorination of the aromatic ring | -29.0 | -28.6 |
| c1cc2nc(C3CC3)[nH]c2cc1C1CC1 + chlorine (ClCl) ⇌ ClC1(c2ccc3nc(C4CC4)[nH]c3c2)CC1 + hydrogen chloride (Cl) | chlorination of a saturated carbon | -29.0 | -28.4 |
| c1cc2nc(C3CC3)[nH]c2cc1C1CC1 + hydrogen ([H][H]) ⇌ CCCc1nc2ccc(C3CC3)cc2[nH]1 | opening of the three-membered ring with hydrogen | -35.0 | -27.1 |
| c1cc2nc(C3CC3)[nH]c2cc1C1CC1 + nitric acid (O[N+](=O)[O-]) ⇌ O=[N+]([O-])c1c(C2CC2)ccc2nc(C3CC3)[nH]c12 + water (O) | nitration of the aromatic ring with nitric acid | -30.9 | -29.1 |
| c1cc2nc(C3CC3)[nH]c2cc1C1CC1 + hydrogen ([H][H]) ⇌ CC(C)c1nc2ccc(C3CC3)cc2[nH]1 | opening of the three-membered ring with hydrogen | -36.0 | -28.1 |
| c1cc2nc(C3CC3)[nH]c2cc1C1CC1 + nitric acid (O[N+](=O)[O-]) ⇌ O=[N+]([O-])c1cc(C2CC2)cc2[nH]c(C3CC3)nc12 + water (O) | nitration of the aromatic ring with nitric acid | -27.0 | -25.8 |
| c1cc2nc(C3CC3)[nH]c2cc1C1CC1 + chlorine (ClCl) ⇌ Clc1cc(C2CC2)cc2[nH]c(C3CC3)nc12 + hydrogen chloride (Cl) | chlorination of the aromatic ring | -28.7 | -28.3 |
| c1ccc(-c2nc3ccccc3[nH]2)cc1 + nitric acid (O[N+](=O)[O-]) ⇌ O=[N+]([O-])c1ccc2[nH]c(-c3ccccc3)nc2c1 + water (O) | nitration of the aromatic ring with nitric acid | -31.4 | -29.9 |
| c1ccc(-c2nc3ccccc3[nH]2)cc1 + chlorine (ClCl) ⇌ Clc1cccc2nc(-c3ccccc3)[nH]c12 + hydrogen chloride (Cl) | chlorination of the aromatic ring | -30.1 | -29.5 |
| c1ccc(-c2nc3ccccc3[nH]2)cc1 + nitric acid (O[N+](=O)[O-]) ⇌ O=[N+]([O-])c1ccccc1-c1nc2ccccc2[nH]1 + water (O) | nitration of the aromatic ring with nitric acid | -26.0 | -24.1 |
| c1ccc(-c2nc3ccccc3[nH]2)cc1 + chlorine (ClCl) ⇌ Clc1ccc(-c2nc3ccccc3[nH]2)cc1 + hydrogen chloride (Cl) | chlorination of the aromatic ring | -29.2 | -28.6 |
| c1ccc(Cc2ccc3nc[nH]c3c2)cc1 + chlorine (ClCl) ⇌ ClC(c1ccccc1)c1ccc2nc[nH]c2c1 + hydrogen chloride (Cl) | chlorination of a saturated carbon | -28.3 | -27.5 |
| c1ccc(Cc2ccc3nc[nH]c3c2)cc1 + nitric acid (O[N+](=O)[O-]) ⇌ O=[N+]([O-])c1ccc(Cc2ccc3nc[nH]c3c2)cc1 + water (O) | nitration of the aromatic ring with nitric acid | -30.8 | -29.1 |
| c1ccc(Cc2ccc3nc[nH]c3c2)cc1 + chlorine (ClCl) ⇌ Clc1ccccc1Cc1ccc2nc[nH]c2c1 + hydrogen chloride (Cl) | chlorination of the aromatic ring | -29.9 | -28.9 |
| c1ccc(Cc2ccc3nc[nH]c3c2)cc1 + methane (C) ⇌ Cc1ccc2nc[nH]c2c1 + toluene (Cc1ccccc1) | exchange of groups with methane | 3.0 | -0.8 |
| c1ccc(Cc2ccc3nc[nH]c3c2)cc1 + nitric acid (O[N+](=O)[O-]) ⇌ O=[N+]([O-])c1cc2nc[nH]c2cc1Cc1ccccc1 + water (O) | nitration of the aromatic ring with nitric acid | -28.5 | -26.8 |
| c1ccc(Cc2ccc3nc[nH]c3c2)cc1 + chlorine (ClCl) ⇌ Clc1cccc(Cc2ccc3nc[nH]c3c2)c1 + hydrogen chloride (Cl) | chlorination of the aromatic ring | -29.5 | -28.7 |